# Conformers, computed (gas phase, atoms numbered as in the SMILES, hydrogens last, ±0.4 kJ/mol)

## NC/C=C\C(=O)OCO

{"conformer": "1", "shape": "H10-N1-C2-C3 72°; N1-C2-C3-C4 -168°; C3-C4-C5-O6 -7°; C4-C5-O7-C8 178°; C5-O7-C8-O9 68°; hydrogen bond O9-H···O6 2.20 Å", "energy_above_the_lowest_kj_per_mol": 0.0}
{"conformer": "2", "shape": "H10-N1-C2-C3 -54°; N1-C2-C3-C4 -80°; C3-C4-C5-O6 15°; C4-C5-O7-C8 -178°; C5-O7-C8-O9 -68°; hydrogen bond O9-H···O6 2.20 Å", "energy_above_the_lowest_kj_per_mol": 0.1}
{"conformer": "3", "shape": "H10-N1-C2-C3 172°; N1-C2-C3-C4 160°; C3-C4-C5-O6 10°; C4-C5-O7-C8 178°; C5-O7-C8-O9 68°; hydrogen bond O9-H···O6 2.20 Å", "energy_above_the_lowest_kj_per_mol": 0.4}
{"conformer": "4", "shape": "H10-N1-C2-C3 -59°; N1-C2-C3-C4 85°; C3-C4-C5-O6 166°; C4-C5-O7-C8 180°; C5-O7-C8-O9 68°; hydrogen bond O9-H···O6 2.19 Å", "energy_above_the_lowest_kj_per_mol": 5.6}

## NC/C=C/C(=O)OCS

{"conformer": "1", "shape": "H10-N1-C2-C3 -64°; N1-C2-C3-C4 -121°; C3-C4-C5-O6 -2°; C4-C5-O7-C8 179°; C5-O7-C8-S9 -78°", "energy_above_the_lowest_kj_per_mol": 0.0}
{"conformer": "2", "shape": "H10-N1-C2-C3 173°; N1-C2-C3-C4 128°; C3-C4-C5-O6 1°; C4-C5-O7-C8 -180°; C5-O7-C8-S9 78°", "energy_above_the_lowest_kj_per_mol": 0.8}
{"conformer": "3", "shape": "H10-N1-C2-C3 -69°; N1-C2-C3-C4 -7°; C3-C4-C5-O6 172°; C4-C5-O7-C8 178°; C5-O7-C8-S9 -78°", "energy_above_the_lowest_kj_per_mol": 1.0}
{"conformer": "4", "shape": "H10-N1-C2-C3 68°; N1-C2-C3-C4 -128°; C3-C4-C5-O6 176°; C4-C5-O7-C8 179°; C5-O7-C8-S9 -78°", "energy_above_the_lowest_kj_per_mol": 2.2}
{"conformer": "5", "shape": "H10-N1-C2-C3 60°; N1-C2-C3-C4 0°; C3-C4-C5-O6 1°; C4-C5-O7-C8 179°; C5-O7-C8-S9 177°", "energy_above_the_lowest_kj_per_mol": 7.6}

## NCCOC(=O)/C=C\Br

{"conformer": "1", "shape": "H10-N1-C2-C3 -65°; N1-C2-C3-O4 64°; C2-C3-O4-C5 179°; C3-O4-C5-O6 -2°; O4-C5-C7-C8 -8°", "energy_above_the_lowest_kj_per_mol": 0.0}
{"conformer": "2", "shape": "H10-N1-C2-C3 -178°; N1-C2-C3-O4 -65°; C2-C3-O4-C5 -178°; C3-O4-C5-O6 0°; O4-C5-C7-C8 -178°", "energy_above_the_lowest_kj_per_mol": 0.1}
{"conformer": "3", "shape": "H10-N1-C2-C3 57°; N1-C2-C3-O4 -62°; C2-C3-O4-C5 177°; C3-O4-C5-O6 0°; O4-C5-C7-C8 178°", "energy_above_the_lowest_kj_per_mol": 0.4}
{"conformer": "4", "shape": "H10-N1-C2-C3 56°; N1-C2-C3-O4 -61°; C2-C3-O4-C5 179°; C3-O4-C5-O6 1°; O4-C5-C7-C8 9°", "energy_above_the_lowest_kj_per_mol": 0.6}
{"conformer": "5", "shape": "H10-N1-C2-C3 -63°; N1-C2-C3-O4 63°; C2-C3-O4-C5 85°; C3-O4-C5-O6 1°; O4-C5-C7-C8 173°", "energy_above_the_lowest_kj_per_mol": 1.0}

## NCCOC(=O)/C=C/CF

{"conformer": "1", "shape": "H11-N1-C2-C3 58°; N1-C2-C3-O4 -178°; C2-C3-O4-C5 -83°; C3-O4-C5-O6 -1°; O4-C5-C7-C8 180°", "energy_above_the_lowest_kj_per_mol": 0.0}
{"conformer": "2", "shape": "H11-N1-C2-C3 177°; N1-C2-C3-O4 65°; C2-C3-O4-C5 -180°; C3-O4-C5-O6 -1°; O4-C5-C7-C8 -178°", "energy_above_the_lowest_kj_per_mol": 1.5}
{"conformer": "3", "shape": "H11-N1-C2-C3 72°; N1-C2-C3-O4 -180°; C2-C3-O4-C5 176°; C3-O4-C5-O6 -1°; O4-C5-C7-C8 180°", "energy_above_the_lowest_kj_per_mol": 1.6}
{"conformer": "4", "shape": "H11-N1-C2-C3 -60°; N1-C2-C3-O4 -63°; C2-C3-O4-C5 176°; C3-O4-C5-O6 0°; O4-C5-C7-C8 179°", "energy_above_the_lowest_kj_per_mol": 1.8}
{"conformer": "5", "shape": "H11-N1-C2-C3 -57°; N1-C2-C3-O4 60°; C2-C3-O4-C5 86°; C3-O4-C5-O6 0°; O4-C5-C7-C8 -177°", "energy_above_the_lowest_kj_per_mol": 3.3}

## NCCOC(=O)/C=C\S

{"conformer": "1", "shape": "H10-N1-C2-C3 178°; N1-C2-C3-O4 65°; C2-C3-O4-C5 178°; C3-O4-C5-O6 0°; O4-C5-C7-C8 179°", "energy_above_the_lowest_kj_per_mol": 0.0}
{"conformer": "2", "shape": "H10-N1-C2-C3 61°; N1-C2-C3-O4 62°; C2-C3-O4-C5 -178°; C3-O4-C5-O6 0°; O4-C5-C7-C8 -180°", "energy_above_the_lowest_kj_per_mol": 0.4}
{"conformer": "3", "shape": "H10-N1-C2-C3 67°; N1-C2-C3-O4 -61°; C2-C3-O4-C5 101°; C3-O4-C5-O6 1°; O4-C5-C7-C8 179°", "energy_above_the_lowest_kj_per_mol": 2.0}
{"conformer": "4", "shape": "H10-N1-C2-C3 61°; N1-C2-C3-O4 177°; C2-C3-O4-C5 83°; C3-O4-C5-O6 1°; O4-C5-C7-C8 -179°", "energy_above_the_lowest_kj_per_mol": 3.7}
{"conformer": "5", "shape": "H10-N1-C2-C3 -59°; N1-C2-C3-O4 180°; C2-C3-O4-C5 -180°; C3-O4-C5-O6 0°; O4-C5-C7-C8 -180°", "energy_above_the_lowest_kj_per_mol": 4.1}

## NCCOC(=O)/C=C/c1ccco1

{"conformer": "1", "shape": "H14-N1-C2-C3 64°; N1-C2-C3-O4 -65°; C2-C3-O4-C5 -179°; C3-O4-C5-O6 0°; O4-C5-C7-C8 -180°", "energy_above_the_lowest_kj_per_mol": 0.0}
{"conformer": "2", "shape": "H14-N1-C2-C3 56°; N1-C2-C3-O4 -62°; C2-C3-O4-C5 177°; C3-O4-C5-O6 0°; O4-C5-C7-C8 179°", "energy_above_the_lowest_kj_per_mol": 0.2}
{"conformer": "3", "shape": "H14-N1-C2-C3 68°; N1-C2-C3-O4 -61°; C2-C3-O4-C5 100°; C3-O4-C5-O6 1°; O4-C5-C7-C8 178°", "energy_above_the_lowest_kj_per_mol": 1.4}
{"conformer": "4", "shape": "H14-N1-C2-C3 -57°; N1-C2-C3-O4 176°; C2-C3-O4-C5 83°; C3-O4-C5-O6 1°; O4-C5-C7-C8 180°", "energy_above_the_lowest_kj_per_mol": 3.4}